Electron affinities of radicals, calculated (isolated molecules, 298.15 K, ±0.02 eV)

radical: anion, electron affinity (eV)
CN(C)[C](O)C(=O)OC[N+](=O)[O-]: CN(C)[C-](O)C(=O)OC[N+](=O)[O-], 1.576
CC(=O)COC(=O)[C](O)Br: CC(=O)COC(=O)[C-](O)Br, 1.945
[CH2]C(=O)Nc1cccc2ccc(OC)cc12: [CH2-]C(=O)Nc1cccc2ccc(OC)cc12, 2.009
CC(=O)[CH]OC(=O)C(O)Br: CC(=O)[CH-]OC(=O)C(O)Br, 2.421
CC(C)(C)CC([O])CCl: CC(C)(C)CC([O-])CCl, 2.572
CSCNS(=O)(=O)[CH]Br: CSCNS(=O)(=O)[CH-]Br, 2.615
COc1ccc2cccc([N]C(C)=O)c2c1: COc1ccc2cccc([N-]C(C)=O)c2c1, 2.640
[O]CCC=C=CCO: [O-]CCC=C=CCO, 2.718
[O]CC=C=CCCO: [O-]CC=C=CCCO, 2.747
[CH2]C(=O)COC(=O)C(O)Br: [CH2-]C(=O)COC(=O)C(O)Br, 2.828
CN(C)C([O])C(=O)OC[N+](=O)[O-]: CN(C)C([O-])C(=O)OC[N+](=O)[O-], 3.019
CSC[N]S(=O)(=O)CBr: CSC[N-]S(=O)(=O)CBr, 3.619